Geometry and vibrations of COCC(=O)/C=C/[C@H](O)Cl, C6H9ClO3 (computed, isolated molecules, Å, at the energy minimum)

Frequencies (harmonic, cm-1): 24, 45, 91, 96, 125, 159, 188, 251, 269, 318, 366, 398, 410, 508, 548, 622, 648, 718, 874, 908, 962, 969, 1018, 1027, 1137, 1166, 1186, 1189, 1230, 1237, 1277, 1306, 1314, 1345, 1371, 1451, 1469, 1488, 1505, 1513, 1690, 1755, 3002, 3027, 3063, 3076, 3091, 3150, 3191, 3220, 3838
Zero-point energy: 388 kJ/mol
Entropy at 298.15 K (vibrations below 60 cm^-1 counted as 60): 448.2 J/(mol K)
Rotational constants (GHz): 1.852, 0.512, 0.472

19
C6H9ClO3
C 0.433 -2.582 0.444
O -0.889 -2.210 0.102
C -1.473 -1.407 1.095
C -0.901 0.002 1.167
O -0.931 0.620 2.212
C -0.359 0.574 -0.093
C 0.266 1.752 -0.070
C 0.840 2.402 -1.277
O 0.628 1.629 -2.399
Cl 2.622 2.647 -0.986
H 1.087 -1.709 0.528
H 0.800 -3.224 -0.351
H 0.449 -3.127 1.391
H -1.387 -1.856 2.089
H -2.532 -1.317 0.847
H -0.469 0.007 -1.005
H 0.378 2.287 0.864
H 0.463 3.417 -1.393
H 0.975 2.095 -3.163